Reaction enthalpies from bond strengths (computed, gas phase, 298.15 K, bond dissociation enthalpies in kJ/mol, ±2 kJ/mol)

O=CC1CCN(F)CC1 + CCl (chloromethane) -> CC(=O)C1CCN(F)CC1 + Cl (hydrogen chloride); broken C-H in O=CC1CCN(F)CC1 374.0, C-Cl in CCl (chloromethane) 349.7; formed C-C in CC(=O)C1CCN(F)CC1 348.8, H-Cl in Cl (hydrogen chloride) 431.1; ΔH 723.7 - 779.9 = -56.2 kJ/mol